# Calculated geometry (gas phase, Å, at the energy minimum)

## Oc1c[nH]c(Cl)n1, C3H3ClN2O

Rotational constants (GHz): 6.737, 1.402, 1.160

10
C3H3ClN2O
H 0.04 0.66 2.05
H -2.56 -0.94 -0.22
Cl 1.92 -0.07 -2.29
H 2.06 0.84 0.45
C -0.90 -0.23 0.23
O -2.16 -0.56 0.56
C 0.05 0.34 1.03
C 0.82 -0.04 -0.99
N 1.16 0.46 0.21
N -0.42 -0.47 -1.03

## Oc1c[nH]c(O)n1, C3H4N2O2

Rotational constants (GHz): 7.079, 2.223, 1.692

11
C3H4N2O2
H 1.86 2.01 -0.61
H -1.81 1.53 0.29
C -0.98 0.86 0.16
C 0.12 -1.04 0.06
H -1.92 -1.06 0.54
N 1.02 -0.14 -0.23
O 0.94 2.22 -0.41
H 1.24 -2.52 -0.08
N -1.10 -0.53 0.30
O 0.31 -2.37 0.13
C 0.32 1.05 -0.16

## Oc1c[nH]cn1, C3H4N2O

Rotational constants (GHz): 9.420, 3.747, 2.681

10
C3H4N2O
N 0.84 0.39 0.90
O -0.74 -0.79 -1.98
H 1.91 -0.21 -0.89
H 1.59 0.66 1.50
C -0.47 0.42 1.21
H -1.70 -0.82 -1.93
N -1.21 -0.00 0.20
H -0.84 0.75 2.16
C 0.96 -0.09 -0.39
C -0.33 -0.32 -0.78

## Oc1nc(Cl)c[nH]1, C3H3ClN2O

Rotational constants (GHz): 6.823, 1.385, 1.151

10
C3H3ClN2O
Cl 1.01 2.34 -1.64
C 1.07 -0.25 -0.71
H 0.39 -1.93 0.44
C 0.49 0.98 -0.74
H -2.21 0.16 1.61
C -0.70 -0.14 0.58
N -0.62 1.05 0.07
O -1.63 -0.58 1.44
N 0.27 -0.98 0.16
H 1.93 -0.65 -1.21

## Oc1nc(S)c[nH]1, C3H4N2OS

Rotational constants (GHz): 6.729, 1.377, 1.150

11
C3H4N2OS
C 0.37 -0.97 0.46
C -1.10 0.33 -0.50
N 1.07 0.07 0.10
H -2.05 0.67 -0.87
H -1.63 -1.59 0.32
N -0.94 -0.89 0.13
O 0.82 -2.05 1.11
C 0.14 0.90 -0.51
H 1.01 3.03 -0.19
H 1.77 -1.92 1.24
S 0.56 2.41 -1.29

## Sc1nc(C2CC2)c[nH]1, C6H8N2S

Rotational constants (GHz): 4.595, 0.704, 0.638

17
C6H8N2S
H 2.10 -0.74 -2.53
H 0.29 -0.85 -2.37
C 1.30 0.08 -0.63
N 0.07 0.50 1.49
C 0.18 -0.18 0.30
C -0.85 -1.08 0.18
S -1.67 0.50 3.63
C -1.01 0.05 2.06
N -1.61 -0.92 1.31
H -1.96 1.76 3.29
H -1.09 -1.80 -0.58
H 1.96 1.72 -1.97
H 0.15 1.57 -1.80
C 1.20 -0.37 -2.06
C 1.12 1.10 -1.72
H 2.28 0.05 -0.17
H -2.47 -1.39 1.54